**Computed vibrations (gas phase, harmonic)**

CCO[C@H]1CCCC[C@@H](N(C)C)C1, C11H23NO

Vibrational wavenumbers, cm⁻¹: 44, 73, 76, 98, 124, 152, 188, 233, 251, 253, 260, 266, 292, 296, 315, 364, 412, 452, 469, 484, 540, 562, 598, 793, 814, 825, 834, 864, 889, 908, 939, 963, 1003, 1034, 1047, 1061, 1072, 1079, 1109, 1123, 1127, 1137, 1150, 1176, 1184, 1190, 1202, 1227, 1234, 1252, 1279, 1303, 1308, 1313, 1323, 1353, 1368, 1382, 1388, 1389, 1398, 1404, 1409, 1420, 1439, 1443, 1470, 1483, 1487, 1491, 1492, 1494, 1499, 1504, 1508, 1511, 1515, 1526, 1534, 2948, 2957, 2966, 2984, 3011, 3012, 3022, 3026, 3032, 3034, 3038, 3048, 3062, 3066, 3071, 3073, 3079, 3089, 3090, 3114, 3122, 3128, 3134
Zero-point energy: 209.5 kcal/mol
Entropy at 298.15 K (vibrations below 60 cm^-1 counted as 60): 497.4 J/(mol K)
Rotational constants (GHz): 1.093, 0.472, 0.370

CP(C)N1CCN[C@H]1C[C@@H](O)B(O)O, C7H18BN2O3P

Vibrational wavenumbers, cm⁻¹: 34, 56, 62, 85, 113, 137, 164, 187, 196, 202, 228, 232, 250, 275, 291, 304, 317, 361, 397, 442, 487, 510, 534, 566, 617, 654, 675, 694, 725, 749, 824, 840, 864, 870, 889, 902, 920, 937, 963, 966, 982, 1012, 1023, 1061, 1072, 1085, 1108, 1149, 1162, 1179, 1195, 1240, 1268, 1277, 1307, 1322, 1322, 1335, 1354, 1367, 1389, 1402, 1428, 1454, 1458, 1465, 1467, 1468, 1481, 1484, 1514, 1524, 2957, 3001, 3025, 3028, 3033, 3039, 3070, 3083, 3086, 3119, 3120, 3123, 3128, 3132, 3518, 3829, 3844, 3864
Zero-point energy: 169.9 kcal/mol
Entropy at 298.15 K (vibrations below 60 cm^-1 counted as 60): 533.8 J/(mol K)
Rotational constants (GHz): 1.164, 0.361, 0.308

CC(C)[C@H]1CCC[C@H](N)[C@@H](CO)C1, C11H23NO

Vibrational wavenumbers, cm⁻¹: 50, 65, 88, 126, 161, 193, 225, 242, 249, 266, 274, 289, 294, 333, 367, 389, 425, 432, 456, 489, 498, 589, 626, 694, 786, 808, 835, 860, 875, 905, 927, 948, 955, 972, 1000, 1021, 1036, 1041, 1071, 1079, 1095, 1108, 1127, 1140, 1148, 1169, 1192, 1214, 1223, 1245, 1254, 1277, 1289, 1314, 1319, 1334, 1346, 1369, 1370, 1375, 1384, 1391, 1404, 1406, 1410, 1412, 1425, 1429, 1485, 1488, 1494, 1496, 1501, 1502, 1512, 1514, 1516, 1524, 1650, 2961, 2987, 3000, 3009, 3014, 3015, 3017, 3025, 3029, 3032, 3036, 3057, 3058, 3064, 3070, 3072, 3103, 3107, 3108, 3113, 3482, 3570, 3610
Zero-point energy: 210.6 kcal/mol
Entropy at 298.15 K (vibrations below 60 cm^-1 counted as 60): 486.8 J/(mol K)
Rotational constants (GHz): 1.120, 0.513, 0.396

CC(C)(C)[C@H]1c2ccc(N)cc2[C@H](C(F)F)S[C@@H]1C(F)F, C15H19F4NS

Vibrational wavenumbers, cm⁻¹: 38, 39, 66, 71, 85, 97, 118, 135, 154, 174, 198, 240, 249, 262, 271, 286, 291, 314, 324, 331, 354, 365, 381, 389, 402, 413, 427, 433, 455, 478, 525, 550, 563, 575, 592, 629, 654, 703, 724, 757, 794, 814, 832, 842, 858, 888, 932, 952, 958, 965, 970, 998, 1031, 1048, 1056, 1071, 1084, 1101, 1110, 1121, 1139, 1148, 1163, 1199, 1216, 1221, 1229, 1239, 1265, 1270, 1291, 1296, 1310, 1333, 1340, 1377, 1378, 1382, 1384, 1400, 1402, 1421, 1423, 1429, 1479, 1488, 1497, 1500, 1514, 1520, 1534, 1546, 1628, 1658, 1673, 3023, 3025, 3029, 3035, 3074, 3087, 3097, 3099, 3103, 3106, 3110, 3112, 3113, 3121, 3171, 3187, 3213, 3568, 3672
Zero-point energy: 202.7 kcal/mol
Entropy at 298.15 K (vibrations below 60 cm^-1 counted as 60): 608.9 J/(mol K)
Rotational constants (GHz): 0.307, 0.253, 0.213